Computed isomers of C9H15NO (isolated molecules, 298.15 K, ±0.9 kJ/mol)

isomer	relative enthalpy (kJ/mol)
N[C@H]1CC[C@H](C2CCC2)C1=O	0.0
N[C@H]1CC[C@@H](C2CCC2)C1=O	0.9